Enthalpies of homolysis of COC(=O)CNC(=O)OCCl, computed (isolated molecules, 298.15 K, ±2 kJ/mol)

bond: radicals formed; enthalpy of homolysis (kJ/mol)
- C-Cl: [CH2]OC(=O)NCC(=O)OC + [Cl]; 347
- C-H: COC(=O)[CH]NC(=O)OCCl + [H]; 356
- C-O: COC(=O)CNC([O])=O + [CH2]Cl; 365
- C-C: CO[C]=O + [CH2]NC(=O)OCCl; 372
- C-O: [CH3] + [O]C(=O)CNC(=O)OCCl; 377
- C-N: [CH2]C(=O)OC + [NH]C(=O)OCCl; 392
- C-O: COC(=O)CN[C]=O + [O]CCl; 405
- C-H: COC(=O)CNC(=O)O[CH]Cl + [H]; 413
- C-H: [CH2]OC(=O)CNC(=O)OCCl + [H]; 419
- C-O: C[O] + O=[C]CNC(=O)OCCl; 426
- C-N: COC(=O)C[NH] + O=[C]OCCl; 432
- N-H: COC(=O)C[N]C(=O)OCCl + [H]; 462